Computed enthalpies of isomers (gas phase, 298.15 K):

C11H17N (±0.2 kcal/mol)

isomer	relative enthalpy (kcal/mol)
C#C[C@H]1C[C@H]2C[C@H](C)[C@]21N(C)C	0.0
C#C[C@H]1C[C@H]2C[C@@H](C)[C@]21N(C)C	2.0

C11H10N2O3 (±0.7 kcal/mol)

isomer	relative enthalpy (kcal/mol)
N#Cc1ccc(COC(=O)CC(N)=O)cc1	0.0
N#Cc1ccc(/C=N/OC(=O)CCO)cc1	53.5
C#CCNC(=O)Cc1ccc([N+](=O)[O-])cc1	107.9

C9H16N5O3PS2 (±0.3 kcal/mol)

isomer	relative enthalpy (kcal/mol)
CP(C)[C@@H]1[C@H](C(N)=O)NCC[C@H]1S(=O)(=O)c1nnsn1	0.0
CP(C)[C@H]1[C@H](C(N)=O)NCC[C@@H]1S(=O)(=O)c1nnsn1	0.7
CP(C)[C@H]1[C@H](C(N)=O)NCC[C@H]1S(=O)(=O)c1nnsn1	1.2
CP(C)[C@H]1[C@@H](C(N)=O)NCC[C@H]1S(=O)(=O)c1nnsn1	2.5

C7H12S (±0.4 kcal/mol)

isomer	relative enthalpy (kcal/mol)
SC/C=C/C1CCC1	0.0
C#C[C@H](C)CCSC	8.6

C6H12O3S (±0.5 kcal/mol)

isomer	relative enthalpy (kcal/mol)
CC(C)CC(=O)S(C)(=O)=O	0.0
C=C(C)C[C@H](O)S(C)(=O)=O	8.2
CS(=O)(=O)[C@H](O)CC1CC1	16.7

C13H20BrN3O3S2 (±0.3 kcal/mol)

isomer	relative enthalpy (kcal/mol)
Cc1ncnc(CO)c1SC[C@]1(Br)NCC[C@]1(C)S(C)(=O)=O	0.0
Cc1ncnc(CO)c1SC[C@]1(Br)NCC[C@@]1(C)S(C)(=O)=O	2.5